Calculated conformers of c1csc(OC[C@@H]2CC[C@H]3CCCCC[C@H]32)n1 (gas phase, atoms numbered as in the SMILES, hydrogens last, machine-learned potential, ±0.1 kcal/mol):

conformer: shape, ΔE (kcal/mol)
1: S3-C4-O5-C6 178°; C4-O5-C6-C7 -178°; O5-C6-C7-C8 177°, 0.00
2: S3-C4-O5-C6 178°; C4-O5-C6-C7 177°; O5-C6-C7-C8 -69°, 0.01
3: S3-C4-O5-C6 -179°; C4-O5-C6-C7 179°; O5-C6-C7-C8 -180°, 0.66
4: S3-C4-O5-C6 -176°; C4-O5-C6-C7 80°; O5-C6-C7-C8 175°, 0.77